## Isomers of C15H18O3 (calculated, gas phase, 298.15 K, ±1.2 kJ/mol)

| isomer | relative enthalpy (kJ/mol) |
| --- | --- |
| C=C[C@@H](O/C=C/CC(C)=O)c1ccc(OC)cc1 | 3 |
| C=C[C@@H](O/C=C\CC(C)=O)c1ccc(OC)cc1 | 0 |